**Bonds broken and formed (computed, gas phase, 298.15 K, bond dissociation enthalpies in kJ/mol, machine-learned potential, ±1.9 kJ/mol)**

CS(=O)(=O)CC(=O)O + water, O → hydrogen peroxide, OO + CS(=O)(=O)CC=O: ΔH 367.2 kJ/mol
  broken: O-C in CS(=O)(=O)CC(=O)O 461.1, O-H in water, O 496.4
  formed: O-O in hydrogen peroxide, OO 209.5, C-H in CS(=O)(=O)CC=O 380.8

C[Si](C)(C)CC(=O)O + ammonia, N → NC(=O)O + C[Si](C)(C)C: ΔH -18.4 kJ/mol
  broken: C-C in C[Si](C)(C)CC(=O)O 392.3, N-H in ammonia, N 448.6
  formed: C-N in NC(=O)O 435.2, C-H in C[Si](C)(C)C 424.1

glycine, NCC(=O)O + hydrogen, [H][H] → acetic acid, CC(=O)O + ammonia, N: ΔH -80.9 kJ/mol
  broken: C-N in glycine, NCC(=O)O 344.9, H-H in hydrogen, [H][H] 435.4
  formed: C-H in acetic acid, CC(=O)O 412.6, N-H in ammonia, N 448.6

O=C(O)CBr + methane, C → bromomethane, CBr + acetic acid, CC(=O)O: ΔH -8.5 kJ/mol
  broken: Br-C in O=C(O)CBr 259.6, C-H in methane, C 438.0
  formed: Br-C in bromomethane, CBr 293.5, C-H in acetic acid, CC(=O)O 412.6